Computed bond strengths (isolated molecules, 298.15 K, ±2 kJ/mol)

NCc1cccc(C(=O)CCc2ccccc2)c1

{"bond": "C-C", "radicals_formed": "[CH2]C(=O)c1cccc(CN)c1 + [CH2]c1ccccc1", "bond_dissociation_enthalpy_kj_per_mol": 304}
{"bond": "C-N", "radicals_formed": "[NH2] + [CH2]c1cccc(C(=O)CCc2ccccc2)c1", "bond_dissociation_enthalpy_kj_per_mol": 308}
{"bond": "C-H", "radicals_formed": "N[CH]c1cccc(C(=O)CCc2ccccc2)c1 + [H]", "bond_dissociation_enthalpy_kj_per_mol": 335}
{"bond": "C-C", "radicals_formed": "NCc1cccc([C]=O)c1 + [CH2]Cc1ccccc1", "bond_dissociation_enthalpy_kj_per_mol": 355}
{"bond": "C-H", "radicals_formed": "NCc1cccc(C(=O)C[CH]c2ccccc2)c1 + [H]", "bond_dissociation_enthalpy_kj_per_mol": 371}
{"bond": "C-H", "radicals_formed": "NCc1cccc(C(=O)[CH]Cc2ccccc2)c1 + [H]", "bond_dissociation_enthalpy_kj_per_mol": 384}
{"bond": "C-C", "radicals_formed": "[CH2]N + O=C(CCc1ccccc1)c1c[c]ccc1", "bond_dissociation_enthalpy_kj_per_mol": 400}
{"bond": "C-C", "radicals_formed": "NCc1c[c]ccc1 + O=[C]CCc1ccccc1", "bond_dissociation_enthalpy_kj_per_mol": 411}
{"bond": "N-H", "radicals_formed": "[NH]Cc1cccc(C(=O)CCc2ccccc2)c1 + [H]", "bond_dissociation_enthalpy_kj_per_mol": 418}
{"bond": "C-C", "radicals_formed": "[CH2]CC(=O)c1cccc(CN)c1 + [c]1ccccc1", "bond_dissociation_enthalpy_kj_per_mol": 430}
{"bond": "C-H", "radicals_formed": "NCc1[c]ccc(C(=O)CCc2ccccc2)c1 + [H]", "bond_dissociation_enthalpy_kj_per_mol": 467}
{"bond": "C-H", "radicals_formed": "NCc1[c]c(C(=O)CCc2ccccc2)ccc1 + [H]", "bond_dissociation_enthalpy_kj_per_mol": 468}
{"bond": "C-H", "radicals_formed": "NCc1cc[c]c(C(=O)CCc2ccccc2)c1 + [H]", "bond_dissociation_enthalpy_kj_per_mol": 468}
{"bond": "C-H", "radicals_formed": "NCc1cccc(C(=O)CCc2[c]cccc2)c1 + [H]", "bond_dissociation_enthalpy_kj_per_mol": 470}
{"bond": "C-H", "radicals_formed": "NCc1cccc(C(=O)CCc2c[c]ccc2)c1 + [H]", "bond_dissociation_enthalpy_kj_per_mol": 470}
{"bond": "C-H", "radicals_formed": "NCc1c[c]cc(C(=O)CCc2ccccc2)c1 + [H]", "bond_dissociation_enthalpy_kj_per_mol": 471}
{"bond": "C-H", "radicals_formed": "NCc1cccc(C(=O)CCc2cc[c]cc2)c1 + [H]", "bond_dissociation_enthalpy_kj_per_mol": 472}

NCc1cccc(C(=O)CCl)c1

{"bond": "C-N", "radicals_formed": "[NH2] + [CH2]c1cccc(C(=O)CCl)c1", "bond_dissociation_enthalpy_kj_per_mol": 308}
{"bond": "C-Cl", "radicals_formed": "[CH2]C(=O)c1cccc(CN)c1 + [Cl]", "bond_dissociation_enthalpy_kj_per_mol": 317}
{"bond": "C-C", "radicals_formed": "NCc1cccc([C]=O)c1 + [CH2]Cl", "bond_dissociation_enthalpy_kj_per_mol": 332}
{"bond": "C-H", "radicals_formed": "N[CH]c1cccc(C(=O)CCl)c1 + [H]", "bond_dissociation_enthalpy_kj_per_mol": 335}
{"bond": "C-H", "radicals_formed": "NCc1cccc(C(=O)[CH]Cl)c1 + [H]", "bond_dissociation_enthalpy_kj_per_mol": 376}
{"bond": "C-C", "radicals_formed": "[CH2]N + O=C(CCl)c1c[c]ccc1", "bond_dissociation_enthalpy_kj_per_mol": 401}
{"bond": "C-C", "radicals_formed": "NCc1c[c]ccc1 + O=[C]CCl", "bond_dissociation_enthalpy_kj_per_mol": 409}
{"bond": "N-H", "radicals_formed": "[NH]Cc1cccc(C(=O)CCl)c1 + [H]", "bond_dissociation_enthalpy_kj_per_mol": 418}
{"bond": "C-H", "radicals_formed": "NCc1[c]c(C(=O)CCl)ccc1 + [H]", "bond_dissociation_enthalpy_kj_per_mol": 468}
{"bond": "C-H", "radicals_formed": "NCc1cc[c]c(C(=O)CCl)c1 + [H]", "bond_dissociation_enthalpy_kj_per_mol": 470}
{"bond": "C-H", "radicals_formed": "NCc1[c]ccc(C(=O)CCl)c1 + [H]", "bond_dissociation_enthalpy_kj_per_mol": 471}
{"bond": "C-H", "radicals_formed": "NCc1c[c]cc(C(=O)CCl)c1 + [H]", "bond_dissociation_enthalpy_kj_per_mol": 472}

NCc1cccc(C(=O)CS)c1

{"bond": "C-S", "radicals_formed": "[CH2]C(=O)c1cccc(CN)c1 + [SH]", "bond_dissociation_enthalpy_kj_per_mol": 286}
{"bond": "C-N", "radicals_formed": "[NH2] + [CH2]c1cccc(C(=O)CS)c1", "bond_dissociation_enthalpy_kj_per_mol": 309}
{"bond": "C-C", "radicals_formed": "NCc1cccc([C]=O)c1 + [CH2]S", "bond_dissociation_enthalpy_kj_per_mol": 322}
{"bond": "C-H", "radicals_formed": "N[CH]c1cccc(C(=O)CS)c1 + [H]", "bond_dissociation_enthalpy_kj_per_mol": 339}
{"bond": "C-H", "radicals_formed": "NCc1cccc(C(=O)[CH]S)c1 + [H]", "bond_dissociation_enthalpy_kj_per_mol": 340}
{"bond": "S-H", "radicals_formed": "NCc1cccc(C(=O)C[S])c1 + [H]", "bond_dissociation_enthalpy_kj_per_mol": 366}
{"bond": "C-C", "radicals_formed": "[CH2]N + O=C(CS)c1c[c]ccc1", "bond_dissociation_enthalpy_kj_per_mol": 402}
{"bond": "C-C", "radicals_formed": "NCc1c[c]ccc1 + O=[C]CS", "bond_dissociation_enthalpy_kj_per_mol": 412}
{"bond": "N-H", "radicals_formed": "[NH]Cc1cccc(C(=O)CS)c1 + [H]", "bond_dissociation_enthalpy_kj_per_mol": 418}
{"bond": "C-H", "radicals_formed": "NCc1cc[c]c(C(=O)CS)c1 + [H]", "bond_dissociation_enthalpy_kj_per_mol": 469}
{"bond": "C-H", "radicals_formed": "NCc1[c]c(C(=O)CS)ccc1 + [H]", "bond_dissociation_enthalpy_kj_per_mol": 471}
{"bond": "C-H", "radicals_formed": "NCc1c[c]cc(C(=O)CS)c1 + [H]", "bond_dissociation_enthalpy_kj_per_mol": 472}
{"bond": "C-H", "radicals_formed": "NCc1[c]ccc(C(=O)CS)c1 + [H]", "bond_dissociation_enthalpy_kj_per_mol": 472}

Nc1cccc(C(=O)CBr)c1

{"bond": "C-Br", "radicals_formed": "[CH2]C(=O)c1cccc(N)c1 + [Br]", "bond_dissociation_enthalpy_kj_per_mol": 261}
{"bond": "C-C", "radicals_formed": "Nc1cccc([C]=O)c1 + [CH2]Br", "bond_dissociation_enthalpy_kj_per_mol": 340}
{"bond": "C-H", "radicals_formed": "Nc1cccc(C(=O)[CH]Br)c1 + [H]", "bond_dissociation_enthalpy_kj_per_mol": 383}
{"bond": "N-H", "radicals_formed": "[NH]c1cccc(C(=O)CBr)c1 + [H]", "bond_dissociation_enthalpy_kj_per_mol": 385}
{"bond": "C-C", "radicals_formed": "Nc1c[c]ccc1 + O=[C]CBr", "bond_dissociation_enthalpy_kj_per_mol": 408}
{"bond": "C-N", "radicals_formed": "[NH2] + O=C(CBr)c1c[c]ccc1", "bond_dissociation_enthalpy_kj_per_mol": 439}
{"bond": "C-H", "radicals_formed": "Nc1[c]c(C(=O)CBr)ccc1 + [H]", "bond_dissociation_enthalpy_kj_per_mol": 471}
{"bond": "C-H", "radicals_formed": "Nc1c[c]cc(C(=O)CBr)c1 + [H]", "bond_dissociation_enthalpy_kj_per_mol": 472}
{"bond": "C-H", "radicals_formed": "Nc1cc[c]c(C(=O)CBr)c1 + [H]", "bond_dissociation_enthalpy_kj_per_mol": 473}
{"bond": "C-H", "radicals_formed": "Nc1[c]ccc(C(=O)CBr)c1 + [H]", "bond_dissociation_enthalpy_kj_per_mol": 474}